Calculated conformers (isolated molecules, atoms numbered as in the SMILES, hydrogens last, ±0.4 kJ/mol)

**CCC[C@H]([SiH3])Cl**

conformer	shape	ΔE (kJ/mol)
1	C1-C2-C3-C4 178°; C2-C3-C4-Si5 -176°	0.00
2	C1-C2-C3-C4 178°; C2-C3-C4-Si5 55°	2.12
3	C1-C2-C3-C4 -177°; C2-C3-C4-Si5 -69°	2.35
4	C1-C2-C3-C4 -60°; C2-C3-C4-Si5 -61°	3.86
5	C1-C2-C3-C4 -65°; C2-C3-C4-Si5 -159°	9.72

**CCCC[C@H](Cl)CCl**

conformer	shape	ΔE (kJ/mol)
1	C1-C2-C3-C4 -180°; C2-C3-C4-C5 -176°; C3-C4-C5-Cl6 -65°; C4-C5-C7-Cl8 -67°	0.00
2	C1-C2-C3-C4 180°; C2-C3-C4-C5 -177°; C3-C4-C5-Cl6 67°; C4-C5-C7-Cl8 -60°	0.90
3	C1-C2-C3-C4 -175°; C2-C3-C4-C5 -60°; C3-C4-C5-Cl6 -60°; C4-C5-C7-Cl8 -67°	0.96
4	C1-C2-C3-C4 -57°; C2-C3-C4-C5 -55°; C3-C4-C5-Cl6 -61°; C4-C5-C7-Cl8 -67°	1.55
5	C1-C2-C3-C4 -64°; C2-C3-C4-C5 -173°; C3-C4-C5-Cl6 68°; C4-C5-C7-Cl8 -62°	3.01

**CCCC[C@H](Cl)CF**

conformer	shape	ΔE (kJ/mol)
1	C1-C2-C3-C4 -180°; C2-C3-C4-C5 -177°; C3-C4-C5-Cl6 -66°; C4-C5-C7-F8 -62°	0.00
2	C1-C2-C3-C4 -174°; C2-C3-C4-C5 -60°; C3-C4-C5-Cl6 -62°; C4-C5-C7-F8 -64°	1.19
3	C1-C2-C3-C4 65°; C2-C3-C4-C5 180°; C3-C4-C5-Cl6 -67°; C4-C5-C7-F8 -64°	2.37
4	C1-C2-C3-C4 180°; C2-C3-C4-C5 -177°; C3-C4-C5-Cl6 -65°; C4-C5-C7-F8 -173°	4.72
5	C1-C2-C3-C4 -174°; C2-C3-C4-C5 -59°; C3-C4-C5-Cl6 -59°; C4-C5-C7-F8 -173°	5.05

**CCCC[C@H](Cl)Cc1ccccc1**

conformer	shape	ΔE (kJ/mol)
1	C1-C2-C3-C4 -179°; C2-C3-C4-C5 -178°; C3-C4-C5-Cl6 -64°; C4-C5-C7-C8 -65°; C5-C7-C8-C9 -73°	0.00
2	C1-C2-C3-C4 -57°; C2-C3-C4-C5 -56°; C3-C4-C5-Cl6 -62°; C4-C5-C7-C8 -66°; C5-C7-C8-C9 -74°	0.40
3	C1-C2-C3-C4 -175°; C2-C3-C4-C5 -59°; C3-C4-C5-Cl6 -60°; C4-C5-C7-C8 -66°; C5-C7-C8-C9 -74°	0.70
4	C1-C2-C3-C4 180°; C2-C3-C4-C5 -178°; C3-C4-C5-Cl6 64°; C4-C5-C7-C8 -61°; C5-C7-C8-C9 -71°	1.43
5	C1-C2-C3-C4 65°; C2-C3-C4-C5 179°; C3-C4-C5-Cl6 -64°; C4-C5-C7-C8 -65°; C5-C7-C8-C9 -73°	2.03

**CCCCC(Cl)Cl**

conformer	shape	ΔE (kJ/mol)
1	C1-C2-C3-C4 180°; C2-C3-C4-C5 -176°; C3-C4-C5-Cl6 173°	0.00
2	C1-C2-C3-C4 -174°; C2-C3-C4-C5 -60°; C3-C4-C5-Cl6 178°	0.77
3	C1-C2-C3-C4 180°; C2-C3-C4-C5 -180°; C3-C4-C5-Cl6 -62°	0.88
4	C1-C2-C3-C4 -63°; C2-C3-C4-C5 -172°; C3-C4-C5-Cl6 -64°	2.22
5	C1-C2-C3-C4 -65°; C2-C3-C4-C5 -180°; C3-C4-C5-Cl6 -173°	2.42

**CCCC[C@H](Cl)c1ccc(OC)cc1**

conformer	shape	ΔE (kJ/mol)
1	C1-C2-C3-C4 -180°; C2-C3-C4-C5 179°; C3-C4-C5-Cl6 -176°; C4-C5-C7-C8 -120°; C9-C10-O11-C12 -180°	0.00
2	C1-C2-C3-C4 173°; C2-C3-C4-C5 63°; C3-C4-C5-Cl6 -179°; C4-C5-C7-C8 55°; C9-C10-O11-C12 178°	0.34
3	C1-C2-C3-C4 179°; C2-C3-C4-C5 -178°; C3-C4-C5-Cl6 -65°; C4-C5-C7-C8 56°; C9-C10-O11-C12 178°	0.81
4	C1-C2-C3-C4 56°; C2-C3-C4-C5 59°; C3-C4-C5-Cl6 -178°; C4-C5-C7-C8 -125°; C9-C10-O11-C12 -2°	1.90
5	C1-C2-C3-C4 64°; C2-C3-C4-C5 176°; C3-C4-C5-Cl6 -175°; C4-C5-C7-C8 -120°; C9-C10-O11-C12 -180°	2.06